Geometry, calculated (isolated molecules, Å, at the energy minimum)

16
C4H5BrN4O2
N -1.5828 1.6390 3.9882
N -1.6412 1.6418 1.6137
H -1.9980 -0.1483 -0.7761
N -1.5881 1.5881 2.8694
C 0.0636 0.1094 -1.2249
H 2.0005 -1.1236 -2.3163
C -1.1130 0.4765 1.0216
C 1.9578 -1.3742 -1.2650
H 0.4648 -1.2733 0.2122
H -1.4565 1.5306 -0.8151
Br 3.4839 -0.4269 -0.4465
C -1.1966 0.5329 -0.4792
N 0.7155 -0.9794 -0.7213
O 0.4064 0.6852 -2.2343
O -0.6678 -0.4558 1.6543
H 2.1514 -2.4222 -1.0808
SMILES: [N-]=[N+]=NC(=O)CC(=O)NCBr

18
C5H6N4O3
H 0.5818 0.7725 4.1156
H -0.5766 0.0579 0.7799
H 1.9502 0.4727 2.0232
C 0.1325 0.3920 -1.7102
H -0.4740 1.2537 -2.0009
O -1.5178 -1.0268 -0.6628
O -0.9127 -0.0557 3.0533
N -1.5922 -2.5115 -2.7334
N -2.2890 -3.3882 -2.7785
N -0.7751 -1.5592 -2.7882
C 0.1452 0.5173 3.1366
O 1.9854 1.3290 -0.5543
H 0.8598 0.2293 -2.4988
N 0.2976 0.5630 0.7307
C 0.8969 0.7886 -0.4533
C -0.8039 -0.7792 -1.6070
C 0.9601 0.9327 1.9475
H 1.1317 2.0119 2.0006
SMILES: [N-]=[N+]=NC(=O)CC(=O)NCC=O

16
C4H6N4O2
N 0.2793 -0.4681 0.0321
C 1.1172 -1.6210 0.1796
H -0.6631 -0.5952 -0.3031
N -1.5212 1.4334 -0.3380
C -0.2216 1.9105 0.1567
N -2.3503 2.3281 -0.5173
H 0.2371 2.6093 -0.5441
C 0.7424 0.7562 0.3425
N -3.1873 3.0658 -0.7174
H 0.9381 -3.8003 -0.1297
O 1.8707 0.9661 0.7539
H -0.3231 2.4087 1.1216
H 1.4680 -1.7340 1.2097
C 0.3691 -2.8609 -0.2137
H 2.0192 -1.5454 -0.4350
O -0.7744 -2.8533 -0.5980
SMILES: [N-]=[N+]=NCC(=O)NCC=O

15
C3H6N4OS
S -1.6131 1.2696 2.4722
H 0.7597 0.9359 2.4293
N -0.0781 -1.9489 -2.5953
N 0.0553 -0.2315 0.8854
N -0.1417 -2.5397 -3.5600
H -0.1958 0.6085 -2.1455
C 0.4208 0.5854 -0.1257
O 0.7426 1.7501 0.0321
C 0.4341 -0.0192 -1.5143
H -0.3435 -1.1245 0.6496
H -1.2217 2.2981 1.7111
C -0.0944 0.3035 2.2113
H -0.1300 -0.5148 2.9238
H 1.4581 0.0345 -1.8864
N -0.0522 -1.4070 -1.4875
SMILES: [N-]=[N+]=NCC(=O)NCS